## Electron affinities of radicals, calculated (isolated molecules, 298.15 K, ±0.4 kcal/mol)

radical,anion,electron affinity (kcal/mol)
[O]C(=O)C1C=C1,O=C([O-])C1C=C1,74.7
O=C(O)[C]1C=C1,O=C(O)[C-]1C=C1,19.2
O=C([N]CC(F)(F)F)c1cccc(F)c1,O=C([N-]CC(F)(F)F)c1cccc(F)c1,83.4